Computed tautomeric equilibria (isolated molecules, 298.15 K, machine-learned potential, ±0.02 eV)

| tautomer A | tautomer B | ΔH (A to B) (eV) | ΔG (A to B) (eV) | B at equilibrium (%) |
| --- | --- | --- | --- | --- |
| C=C(O)Nc1ccnc(Br)c1 | CC(=O)Nc1ccnc(Br)c1 | -1.012 | -1.036 | >99 |
| CC(O)=Nc1ccnc(Br)c1 | CC(=O)Nc1ccnc(Br)c1 | -0.425 | -0.442 | >99 |
| CC(=O)N=c1cc[nH]c(Br)c1 | CC(=O)Nc1ccnc(Br)c1 | -0.831 | -0.836 | >99 |
| C=C(O)N=c1cc[nH]c(Br)c1 | CC(=O)Nc1ccnc(Br)c1 | -1.586 | -1.615 | >99 |
| C=C(O)Nc1ccnc(C(C)=O)c1 | CC(=O)Nc1ccnc(C(C)=O)c1 | -1.033 | -1.062 | >99 |
| C=C(O)c1cc(N=C(C)O)ccn1 | CC(=O)Nc1ccnc(C(C)=O)c1 | -0.816 | -0.861 | >99 |
| C=C(O)c1cc(=NC(C)=O)cc[nH]1 | CC(=O)Nc1ccnc(C(C)=O)c1 | -1.248 | -1.278 | >99 |
| C=C(O)N=c1cc[nH]c(C(C)=O)c1 | CC(=O)Nc1ccnc(C(C)=O)c1 | -1.417 | -1.458 | >99 |
| C=C(O)Nc1ccnc(C(F)(F)F)c1 | CC(=O)Nc1ccnc(C(F)(F)F)c1 | -1.016 | -1.044 | >99 |
| CC(=O)N=c1cc[nH]c(C(F)(F)F)c1 | CC(=O)Nc1ccnc(C(F)(F)F)c1 | -0.824 | -0.822 | >99 |
| C=C(O)N=c1cc[nH]c(C(F)(F)F)c1 | CC(=O)Nc1ccnc(C(F)(F)F)c1 | -1.573 | -1.596 | >99 |
| CC(O)=Nc1ccnc(C(F)(F)F)c1 | CC(=O)Nc1ccnc(C(F)(F)F)c1 | -0.434 | -0.448 | >99 |
| C=C(O)Nc1ccnc(C(=N)O)c1 | CC(=O)Nc1ccnc(C(N)=O)c1 | -1.533 | -1.587 | >99 |
| C=C(O)N=c1cc[nH]c(C(N)=O)c1 | CC(=O)Nc1ccnc(C(N)=O)c1 | -1.562 | -1.586 | >99 |
| CC(O)=Nc1ccnc(C(N)=O)c1 | CC(=O)Nc1ccnc(C(N)=O)c1 | -0.456 | -0.476 | >99 |
| C=C(O)N=c1cc[nH]c(C(=N)O)c1 | CC(=O)Nc1ccnc(C(N)=O)c1 | -2.184 | -2.219 | >99 |